Effects of one substituent (calculated, gas phase, 298.15 K, ±0.02 eV):

**Bond dissociation enthalpy**

substituent,molecule,product,bond dissociation enthalpy (eV)
hydroxymethyl,COCCCCO,COC[CH]CCO + [H],4.277
methylthio,COCCCSC,COC[CH]CSC + [H],4.289
methylsulfonyl,COCCCS(C)(=O)=O,COC[CH]CS(C)(=O)=O + [H],4.291
carbamoyl,COCCCC(N)=O,COC[CH]CC(N)=O + [H],4.296
chloro,COCCCCl,COC[CH]CCl + [H],4.319
H,CCCOC,C[CH]COC + [H],4.325
carboxymethyl,COCCCCC(=O)O,COC[CH]CCC(=O)O + [H],4.338
methyl,CCCCOC,CC[CH]COC + [H],4.341
benzyl,COCCCCc1ccccc1,COC[CH]CCc1ccccc1 + [H],4.343
2-oxopropyl,COCCCCC(C)=O,COC[CH]CCC(C)=O + [H],4.343
hydroxy,COCCCO,COC[CH]CO + [H],4.384
acetoxy,COCCCOC(C)=O,COC[CH]COC(C)=O + [H],4.391

**Deprotonation enthalpy**

substituent,molecule,product,deprotonation enthalpy (eV)
nitro,COC(=O)CCC(C)[N+](=O)[O-],COC(=O)CC[C-](C)[N+](=O)[O-],15.339
formyl,COC(=O)CCC(C)C=O,COC(=O)CC[C-](C)C=O,15.639
acetyl,COC(=O)CCC(C)C(C)=O,COC(=O)CC[C-](C)C(C)=O,15.808
carboxy,COC(=O)CCC(C)C(=O)O,COC(=O)CC[C-](C)C(=O)O,15.863
methylsulfonyl,COC(=O)CCC(C)S(C)(=O)=O,COC(=O)CC[C-](C)S(C)(=O)=O,15.962
methoxycarbonyl,COC(=O)CCC(C)C(=O)OC,COC(=O)CC[C-](C)C(=O)OC,16.004
cyano,COC(=O)CCC(C)C#N,COC(=O)CC[C-](C)C#N,16.160
carbamoyl,COC(=O)CCC(C)C(N)=O,COC(=O)CC[C-](C)C(N)=O,16.177